Proton affinities, computed (gas phase, 298.15 K, ±0.019 eV):

Nc1nccnn1

ion formed	atom	proton affinity (eV)
Nc1nccn[nH+]1	N	9.420
Nc1ncc[nH+]n1	N	9.335
Nc1nncc[nH+]1	N	8.897

COC(=O)C(N)O

ion formed	atom	proton affinity (eV)
COC(=O)C([NH3+])O	N	9.184
COC(=[OH+])C(N)O	O	8.765

CCOC(=O)C(O)F

ion formed	atom	proton affinity (eV)
CCOC(=[OH+])C(O)F	O	8.357
CC[OH+]C(=O)C(O)F	O	7.558